# Heats of reaction, calculated (gas phase, 298.15 K, from a machine-learned potential, ±0.8 kcal/mol)

{"reaction": "NC(=O)c1cccnc1O[N+](=O)[O-] + O[N+](=O)[O-] (nitric acid) ⇌ NC(=O)c1cc([N+](=O)[O-])cnc1O[N+](=O)[O-] + O (water)", "type": "nitration of the aromatic ring with nitric acid", "heat_of_reaction_kcal_per_mol": -25.3}
{"reaction": "NC(=O)c1cccnc1[N+](=O)[O-] + ClCl (chlorine) ⇌ NC(=O)c1ccc(Cl)nc1[N+](=O)[O-] + Cl (hydrogen chloride)", "type": "chlorination of the aromatic ring", "heat_of_reaction_kcal_per_mol": -29.0}